**Bond lengths and angles, computed (gas phase, atoms numbered as in the SMILES, hydrogens last)**

FCC(=S)OCc1ccc(Cl)cc1:

bond: length (Å)
F1-C2: 1.374
C2-C3: 1.511
C3=S4: 1.628
C3-O5: 1.320
O5-C6: 1.444
C6-C7: 1.500
C7:C8: 1.394
C8:C9: 1.387
C9:C10: 1.390
C10-Cl11: 1.730
C10:C12: 1.387
C12:C13: 1.390
C13:C7: 1.391
C2-H14: 1.087
C2-H15: 1.090
C6-H16: 1.087
C6-H17: 1.088
C8-H18: 1.082
C9-H19: 1.079
C12-H20: 1.079
C13-H21: 1.082

angle: value (degrees)
F1-C2-C3: 112.4
C2-C3-S4: 120.6
C2-C3-O5: 111.5
S4-C3-O5: 127.9
C3-O5-C6: 118.3
O5-C6-C7: 111.1
C6-C7-C8: 119.9
C6-C7-C13: 120.8
C8-C7-C13: 119.3
C7-C8-C9: 120.7
C8-C9-C10: 119.0
C9-C10-Cl11: 119.3
C9-C10-C12: 121.2
Cl11-C10-C12: 119.4

Nc1ccc(S(N)(=O)=O)c(OC(=O)[C@@H]2CCC[C@@H]3CNC[C@@H]32)c1F:

bond: length (Å)
N1-C2: 1.381
C2:C3: 1.396
C3:C4: 1.386
C4:C5: 1.389
C5-S6: 1.754
S6-N7: 1.640
S6=O8: 1.427
S6=O9: 1.428
C5:C10: 1.394
C10-O11: 1.376
O11-C12: 1.384
C12=O13: 1.194
C12-C14: 1.503
C14-C15: 1.526
C15-C16: 1.524
C16-C17: 1.523
C17-C18: 1.527
C18-C19: 1.523
C19-N20: 1.472
N20-C21: 1.477
C21-C22: 1.533
C10:C23: 1.379
C23-F24: 1.340
C23:C2: 1.395
C22-C14: 1.537
C22-C18: 1.533
N1-H25: 1.005
N1-H26: 1.006
C3-H27: 1.081
C4-H28: 1.080
N7-H29: 1.009
N7-H30: 1.009
C14-H31: 1.093
C15-H32: 1.090
C15-H33: 1.091
C16-H34: 1.090
C16-H35: 1.095
C17-H36: 1.091
C17-H37: 1.093
C18-H38: 1.093
C19-H39: 1.091
C19-H40: 1.096
N20-H41: 1.008
C21-H42: 1.092
C21-H43: 1.088
C22-H44: 1.093

angle: value (degrees)
N1-C2-C3: 122.8
N1-C2-C23: 119.4
C3-C2-C23: 117.7
C2-C3-C4: 120.7
C3-C4-C5: 120.4
C4-C5-S6: 119.7
C4-C5-C10: 119.7
S6-C5-C10: 120.6
C5-S6-N7: 103.5
C5-S6-O8: 107.4
C5-S6-O9: 108.1
N7-S6-O8: 106.7
N7-S6-O9: 108.4
O8-S6-O9: 121.4

Nc1ccc(S(N)(=O)=O)c(OC(=O)[C@@H]2CCC[C@H]3CNC[C@@H]32)c1F:

bond: length (Å)
N1-C2: 1.381
C2:C3: 1.396
C3:C4: 1.386
C4:C5: 1.392
C5-S6: 1.768
S6-N7: 1.612
S6=O8: 1.427
S6=O9: 1.427
C5:C10: 1.393
C10-O11: 1.379
O11-C12: 1.378
C12=O13: 1.194
C12-C14: 1.516
C14-C15: 1.538
C15-C16: 1.532
C16-C17: 1.533
C17-C18: 1.516
C18-C19: 1.514
C19-N20: 1.475
N20-C21: 1.481
C21-C22: 1.540
C10:C23: 1.381
C23-F24: 1.344
C23:C2: 1.392
C22-C14: 1.526
C22-C18: 1.529
N1-H25: 1.005
N1-H26: 1.004
C3-H27: 1.081
C4-H28: 1.079
N7-H29: 1.008
N7-H30: 1.030
C14-H31: 1.096
C15-H32: 1.093
C15-H33: 1.088
C16-H34: 1.093
C16-H35: 1.090
C17-H36: 1.091
C17-H37: 1.095
C18-H38: 1.092
C19-H39: 1.089
C19-H40: 1.098
N20-H41: 1.011
C21-H42: 1.093
C21-H43: 1.086
C22-H44: 1.095

angle: value (degrees)
N1-C2-C3: 122.9
N1-C2-C23: 119.7
C3-C2-C23: 117.3
C2-C3-C4: 120.8
C3-C4-C5: 121.0
C4-C5-S6: 119.2
C4-C5-C10: 118.9
S6-C5-C10: 121.9
C5-S6-N7: 108.2
C5-S6-O8: 105.5
C5-S6-O9: 107.4
N7-S6-O8: 106.9
N7-S6-O9: 106.8
O8-S6-O9: 121.3

COc1cccc(S(=O)(=O)NCc2cncc3snnc23)c1:

bond: length (Å)
C1-O2: 1.415
O2-C3: 1.354
C3:C4: 1.393
C4:C5: 1.397
C5:C6: 1.384
C6:C7: 1.396
C7-S8: 1.767
S8=O9: 1.424
S8=O10: 1.427
S8-N11: 1.635
N11-C12: 1.459
C12-C13: 1.508
C13:C14: 1.381
C14:N15: 1.353
N15:C16: 1.319
C16:C17: 1.404
C17:S18: 1.705
S18:N19: 1.705
N19:N20: 1.272
N20:C21: 1.383
C7:C22: 1.382
C22:C3: 1.397
C21:C13: 1.402
C21:C17: 1.397
C1-H23: 1.092
C1-H24: 1.084
C1-H25: 1.091
C4-H26: 1.079
C5-H27: 1.081
C6-H28: 1.080
N11-H29: 1.013
C12-H30: 1.088
C12-H31: 1.090
C14-H32: 1.083
C16-H33: 1.082
C22-H34: 1.080

angle: value (degrees)
C1-O2-C3: 117.1
O2-C3-C4: 124.7
O2-C3-C22: 115.4
C4-C3-C22: 119.9
C3-C4-C5: 119.7
C4-C5-C6: 121.0
C5-C6-C7: 118.3
C6-C7-S8: 119.1
C6-C7-C22: 121.8
S8-C7-C22: 118.9
C7-S8-O9: 107.5
C7-S8-O10: 107.6
C7-S8-N11: 106.0
O9-S8-O10: 122.7

Cc1ccc(C/C=C\F)cc1:

bond: length (Å)
C1-C2: 1.503
C2:C3: 1.397
C3:C4: 1.387
C4:C5: 1.396
C5-C6: 1.511
C6-C7: 1.499
C7=C8: 1.325
C8-F9: 1.347
C5:C10: 1.390
C10:C11: 1.393
C11:C2: 1.391
C1-H12: 1.091
C1-H13: 1.089
C1-H14: 1.088
C3-H15: 1.083
C4-H16: 1.083
C6-H17: 1.091
C6-H18: 1.090
C7-H19: 1.082
C8-H20: 1.079
C10-H21: 1.083
C11-H22: 1.082

angle: value (degrees)
C1-C2-C3: 120.7
C1-C2-C11: 121.3
C3-C2-C11: 118.0
C2-C3-C4: 121.0
C3-C4-C5: 120.8
C4-C5-C6: 120.1
C4-C5-C10: 118.3
C6-C5-C10: 121.5
C5-C6-C7: 111.7
C6-C7-C8: 125.1
C7-C8-F9: 121.9
C5-C10-C11: 120.8
C10-C11-C2: 121.0